Bond lengths and angles (computed, gas phase, atoms numbered as in the SMILES, hydrogens last)

**C=C[C@@H](OC(=O)COc1ccccc1)[Si](C)(C)C**

bond	length (Å)
C1=C2	1.333
C2-C3	1.490
C3-O4	1.463
O4-C5	1.327
C5=O6	1.206
C5-C7	1.521
C7-O8	1.405
O8-C9	1.365
C9:C10	1.395
C10:C11	1.385
C11:C12	1.394
C12:C13	1.386
C13:C14	1.395
C3-Si15	1.911
Si15-C16	1.863
Si15-C17	1.865
Si15-C18	1.864
C14:C9	1.391
C1-H19	1.082
C1-H20	1.080
C2-H21	1.084
C3-H22	1.091
C7-H23	1.089
C7-H24	1.090
C10-H25	1.080
C11-H26	1.081
C12-H27	1.080
C13-H28	1.081
C14-H29	1.080
C16-H30	1.091
C16-H31	1.091
C16-H32	1.092
C17-H33	1.091
C17-H34	1.091
C17-H35	1.090
C18-H36	1.089
C18-H37	1.092
C18-H38	1.090

angle	value (degrees)
C1-C2-C3	123.9
C2-C3-O4	106.3
C2-C3-Si15	112.4
O4-C3-Si15	109.0
C3-O4-C5	117.2
O4-C5-O6	126.0
O4-C5-C7	111.9
O6-C5-C7	122.1
C5-C7-O8	114.8
C7-O8-C9	117.1
O8-C9-C10	115.5
O8-C9-C14	124.3
C10-C9-C14	120.2
C9-C10-C11	119.9

**C=C[C@@H](OC(=O)CP(C)C)B(O)O**

bond	length (Å)
C1=C2	1.332
C2-C3	1.495
C3-O4	1.444
O4-C5	1.342
C5=O6	1.206
C5-C7	1.497
C7-P8	1.859
P8-C9	1.830
P8-C10	1.832
C3-B11	1.595
B11-O12	1.359
B11-O13	1.355
C1-H14	1.080
C1-H15	1.080
C2-H16	1.083
C3-H17	1.092
C7-H18	1.089
C7-H19	1.089
C9-H20	1.089
C9-H21	1.091
C9-H22	1.089
C10-H23	1.091
C10-H24	1.089
C10-H25	1.089
O12-H26	0.960
O13-H27	0.964

angle	value (degrees)
C1-C2-C3	125.8
C2-C3-O4	108.6
C2-C3-B11	110.3
O4-C3-B11	110.5
C3-O4-C5	115.2
O4-C5-O6	124.0
O4-C5-C7	110.8
O6-C5-C7	125.0
C5-C7-P8	106.6
C7-P8-C9	99.4
C7-P8-C10	99.1
C9-P8-C10	100.5
C3-B11-O12	116.3
C3-B11-O13	123.8